# Conformers, computed (gas phase, atoms numbered as in the SMILES, hydrogens last, from a machine-learned potential, ±0.004 eV)

## CC(=O)[C@]1(O)CCNC[C@H]1Sc1[nH]nc2cncnc12

conformer,shape,relative energy (eV)
1,C1-C2-C4-O5 171°; C2-C4-O5-H24 12°; C9-C10-S11-C12 -153°; C10-S11-C12-N13 -116°; C2 on C4 equatorial; O5 on C4 axial; S11 on C10 equatorial; hydrogen bond O5-H···O3 1.96 Å,0.000
2,C1-C2-C4-O5 9°; C2-C4-O5-H24 56°; C9-C10-S11-C12 41°; C10-S11-C12-N13 -103°; C2 on C4 equatorial; O5 on C4 axial; S11 on C10 equatorial; hydrogen bond O5-H···N19 1.95 Å,0.003
3,C1-C2-C4-O5 -167°; C2-C4-O5-H24 -15°; C9-C10-S11-C12 37°; C10-S11-C12-N13 59°; C2 on C4 equatorial; O5 on C4 axial; S11 on C10 equatorial; hydrogen bond O5-H···O3 1.90 Å; hydrogen bond N13-H···O5 1.95 Å,0.008
4,C1-C2-C4-O5 28°; C2-C4-O5-H24 67°; C9-C10-S11-C12 -115°; C10-S11-C12-N13 -56°; C2 on C4 equatorial; O5 on C4 axial; S11 on C10 equatorial; hydrogen bond N13-H···O3 1.92 Å,0.094
5,C1-C2-C4-O5 -27°; C2-C4-O5-H24 157°; C9-C10-S11-C12 80°; C10-S11-C12-N13 -64°; C2 on C4 axial; O5 on C4 equatorial; S11 on C10 axial; hydrogen bond N13-H···N8 1.99 Å,0.144

## CC(=O)[C@]1(O)CCO[C@H]1Cl

conformer,shape,relative energy (eV)
1,C1-C2-C4-O5 177°; C2-C4-O5-H14 4°; hydrogen bond O5-H···O3 1.92 Å,0.000
2,C1-C2-C4-O5 6°; C2-C4-O5-H14 94°,0.021
3,C1-C2-C4-O5 -36°; C2-C4-O5-H14 -76°,0.260

## CC(=O)[C@]1(O)CCO[C@@H]1Cl

conformer,shape,relative energy (eV)
1,C1-C2-C4-O5 148°; C2-C4-O5-H14 26°; hydrogen bond O5-H···O3 2.02 Å,0.000
2,C1-C2-C4-O5 -50°; C2-C4-O5-H14 175°,0.069
3,C1-C2-C4-O5 176°; C2-C4-O5-H14 5°; hydrogen bond O5-H···O3 1.93 Å,0.078
4,C1-C2-C4-O5 -62°; C2-C4-O5-H14 -75°,0.104
5,C1-C2-C4-O5 -56°; C2-C4-O5-H14 71°,0.144